Computed electron affinities of radicals (isolated molecules, 298.15 K, machine-learned potential, ±2 kJ/mol):

radical: anion | electron affinity (kJ/mol)
[CH2]C(=O)Oc1cocc1C=C: C=Cc1cocc1OC([CH2-])=O | 214.7
[NH]Cc1ccc(C(F)(F)F)o1: [NH-]Cc1ccc(C(F)(F)F)o1 | 128.9
N#CC(O)(CCCl)C([O])=O: N#CC(O)(CCCl)C(=O)[O-] | 476.4
O=C[CH]C(CC(=O)O)C(F)(F)F: O=C[CH-]C(CC(=O)O)C(F)(F)F | 244.7
O=CCC([CH]C(=O)O)C(F)(F)F: O=CCC([CH-]C(=O)O)C(F)(F)F | 239.3
[O]C(=O)CC(CC=O)C(F)(F)F: O=CCC(CC(=O)[O-])C(F)(F)F | 391.4
C[C](CO)C(=O)O: C[C-](CO)C(=O)O | 182.4
CC(CO)C([O])=O: CC(CO)C(=O)[O-] | 374.0